Computed electron affinities of radicals (isolated molecules, 298.15 K, machine-learned potential, ±0.5 kcal/mol)

| radical | anion | electron affinity (kcal/mol) |
| --- | --- | --- |
| [NH]C=CC=C[N+](=O)[O-] | [NH-]C=CC=C[N+](=O)[O-] | 64.8 |
| [S]C1=CC(Cl)C1 | [S-]C1=CC(Cl)C1 | 63.5 |
| O=C([N]C(O)S)c1ccccc1 | O=C([N-]C(O)S)c1ccccc1 | 81.4 |
| [O]C(S)NC(=O)c1ccccc1 | O=C(NC([O-])S)c1ccccc1 | 74.4 |
| O=C(NC(O)[S])c1ccccc1 | O=C(NC(O)[S-])c1ccccc1 | 69.0 |
| CSCOc1cccc([S])c1 | CSCOc1cccc([S-])c1 | 56.5 |
| [O]CCOC(=O)C(O)c1ccccc1 | O=C(OCC[O-])C(O)c1ccccc1 | 55.2 |
| O=C(OCCO)[C](O)c1ccccc1 | O=C(OCCO)[C-](O)c1ccccc1 | 45.8 |
| [O]C(C(=O)OCCO)c1ccccc1 | O=C(OCCO)C([O-])c1ccccc1 | 64.9 |
| [CH2]S(=O)CN=C=S | [CH2-]S(=O)CN=C=S | 54.9 |
| CS(=O)[CH]N=C=S | CS(=O)[CH-]N=C=S | 54.7 |
| [NH]c1ccc(-c2cccc(CCl)c2)cc1 | [NH-]c1ccc(-c2cccc(CCl)c2)cc1 | 46.7 |
| [C]#CC1C(=O)NC1[N+](=O)[O-] | [C-]#CC1C(=O)NC1[N+](=O)[O-] | 85.8 |
| C#C[C]1C(=O)NC1[N+](=O)[O-] | C#C[C-]1C(=O)NC1[N+](=O)[O-] | 65.1 |
| [NH]CN1CCC(F)CC1 | [NH-]CN1CCC(F)CC1 | 28.5 |
| [CH2]C(=O)CC(C)(C)c1ccccc1 | [CH2-]C(=O)CC(C)(C)c1ccccc1 | 45.6 |
| CC(=O)[CH]C(C)(C)c1ccccc1 | CC(=O)[CH-]C(C)(C)c1ccccc1 | 46.8 |